Computed deprotonation enthalpies (gas phase, 298.15 K, machine-learned potential, ±2 kJ/mol):

**NC(=O)c1cc(O)n[nH]1**

ion formed: atom, deprotonation enthalpy (kJ/mol)
NC(=O)c1cc(O)n[n-]1: N, 1418
[NH-]C(=O)c1cc(O)n[nH]1: N, 1454
NC(=O)c1cc([O-])n[nH]1: O, 1455

**NC(=O)c1cc(S)[nH]n1**

NC(=O)c1cc([S-])[nH]n1: S, 1363
NC(=O)c1cc(S)[n-]n1: N, 1405
[NH-]C(=O)c1cc(S)[nH]n1: N, 1507

**NC(=O)c1cc([N+](=O)[O-])n[nH]1**

NC(=O)c1cc([N+](=O)[O-])n[n-]1: N, 1345
[NH-]C(=O)c1cc([N+](=O)[O-])n[nH]1: N, 1406

**NCc1cc(-c2ccccc2)[nH]n1**

NCc1cc(-c2ccccc2)[n-]n1: N, 1437
[NH-]Cc1cc(-c2ccccc2)[nH]n1: N, 1644

**NCc1cc(-c2ccccc2)n[nH]1**

NCc1cc(-c2ccccc2)n[n-]1: N, 1444
[NH-]Cc1cc(-c2ccccc2)n[nH]1: N, 1579

**NCc1cc(Br)n[nH]1**

NCc1cc(Br)n[n-]1: N, 1431
[NH-]Cc1cc(Br)n[nH]1: N, 1567

**NCc1cc(C(N)=O)n[nH]1**

NCc1cc(C(N)=O)n[n-]1: N, 1424
[NH-]C(=O)c1cc(CN)[nH]n1: N, 1528
[NH-]Cc1cc(C(N)=O)n[nH]1: N, 1567

**NCc1cc(C=O)n[nH]1**

NCc1cc(C=O)n[n-]1: N, 1414
[NH-]Cc1cc(C=O)n[nH]1: N, 1558

**NCc1cc(CN)[nH]n1**

NCc1cc(CN)[n-]n1: N, 1459
[NH-]Cc1cc(CN)n[nH]1: N, 1585
[NH-]Cc1cc(CN)[nH]n1: N, 1654

**NCc1cc(CO)[nH]n1**

NCc1cc(CO)[n-]n1: N, 1437
NCc1cc(C[O-])[nH]n1: O, 1499
[NH-]Cc1cc(CO)[nH]n1: N, 1641

**NCc1cc(CO)n[nH]1**

NCc1cc(CO)n[n-]1: N, 1445
NCc1cc(C[O-])n[nH]1: O, 1574
[NH-]Cc1cc(CO)n[nH]1: N, 1578

**NCc1cc(F)[nH]n1**

NCc1cc(F)[n-]n1: N, 1430
[NH-]Cc1cc(F)[nH]n1: N, 1640